**Geometry, computed (isolated molecules, Å, at the energy minimum)**

NC[C@H]1CCC[C@H](C=O)[C@]1(NN)C(=O)O, C9H17N3O3

32
NC[C@H]1CCC[C@H](C=O)[C@]1(NN)C(=O)O
C 0.372 -0.153 0.500
C 0.539 2.309 -0.289
H -1.069 1.386 0.700
H -0.070 -2.172 1.047
H 2.192 2.886 -1.346
H -0.124 3.151 -0.520
C -1.543 -1.025 1.955
C -1.466 -1.615 -0.498
H 3.144 -1.412 -0.224
C -0.656 -1.292 0.753
O -2.744 -1.150 1.942
H -2.907 -0.028 -0.368
H -2.667 -0.642 -1.994
H -1.027 -0.737 2.885
H -0.456 0.418 -2.122
H -1.656 1.631 -1.680
C -0.353 1.085 -0.070
H -2.209 -2.372 -0.246
H 1.055 2.551 0.636
N 1.555 2.101 -1.334
H 2.064 -1.350 1.613
H 1.857 0.166 -0.856
H 1.119 2.074 -2.247
C -1.141 0.732 -1.332
N 2.181 -1.691 -0.077
O 1.904 -0.683 2.322
C -2.150 -0.379 -1.071
H -0.795 -2.037 -1.247
C 1.017 0.202 1.860
O 0.706 1.167 2.508
N 1.315 -0.629 -0.526
H 2.015 -2.491 -0.673

Rotational constants (GHz): 0.707, 0.603, 0.494

CCO[C@H]1C[C@](N)(SC)[C@H](C(N)=O)N1, C8H17N3O2S

31
CCO[C@H]1C[C@](N)(SC)[C@H](C(N)=O)N1
C -0.323 -0.732 -0.858
C 2.622 2.104 0.589
N 0.341 -1.988 -1.091
H -2.957 0.401 1.000
O -1.960 -2.569 1.027
S -1.763 -0.399 -1.977
C 0.409 1.386 0.162
N -3.010 -0.567 1.272
H 3.378 2.368 2.579
C 3.724 2.002 1.615
O 1.526 1.332 1.041
H -3.190 -2.184 -1.123
H 2.305 3.146 0.457
H -1.975 -2.784 -2.270
H 0.230 2.434 -0.098
C -1.942 -1.348 1.000
H 4.038 0.967 1.730
H -3.357 -1.859 -2.861
H 0.465 -2.152 -2.081
C 0.600 0.487 -1.069
H -0.695 1.076 1.825
H 0.142 -1.093 1.191
H 4.584 2.595 1.305
C -2.652 -1.965 -2.040
H -3.903 -1.012 1.380
H 1.629 0.134 -1.107
N -0.733 0.829 0.844
H 0.374 1.009 -1.997
C -0.673 -0.611 0.640
H -0.206 -2.748 -0.703
H 2.970 1.740 -0.384

Rotational constants (GHz): 1.077, 0.375, 0.337

CCO[C@H]1C[C@@](N)(SC)[C@H](C(N)=O)N1, C8H17N3O2S

31
CCO[C@H]1C[C@@](N)(SC)[C@H](C(N)=O)N1
S 1.065 -2.388 1.241
H -1.934 -1.915 0.744
H 1.828 2.720 -3.435
O 0.249 1.112 -2.078
C -0.117 -0.816 -0.767
H 0.476 2.210 -4.451
H -1.095 2.603 -2.539
H 0.572 3.882 -3.879
N 0.511 -0.170 3.617
C -0.018 2.471 -2.376
O -0.562 1.676 2.879
H 0.013 -3.797 -0.405
H 0.744 -4.700 0.929
H -1.499 0.864 -1.051
H -0.815 -3.905 1.173
H 0.275 3.094 -1.527
H 0.868 -0.998 -1.193
H 1.607 0.216 1.207
H -0.843 -1.451 -1.273
N 0.049 1.305 0.293
C -0.428 0.671 -0.924
C 0.148 -3.828 0.673
C 0.096 0.680 2.647
N -1.444 -1.167 1.215
H -0.651 1.872 0.754
H -1.485 -1.332 2.213
H 0.240 0.027 4.563
H 0.961 -1.041 3.392
C 0.514 0.302 1.229
C -0.090 -1.041 0.740
C 0.762 2.843 -3.612

Rotational constants (GHz): 0.851, 0.399, 0.304

CCO[C@H]1C[C@@](N)(SC)[C@@H](C(N)=O)N1, C8H17N3O2S

31
CCO[C@H]1C[C@@](N)(SC)[C@@H](C(N)=O)N1
H 1.615 0.387 -0.576
H 2.999 2.865 -0.289
H 1.565 2.247 1.648
H 1.836 4.109 -0.758
H -1.173 1.890 0.973
C -1.333 -1.030 -0.288
C -0.109 -1.180 0.650
O 1.521 -2.742 -0.115
S -1.321 -2.016 -1.802
H -1.589 -4.344 -1.976
H -2.490 -0.832 1.370
H 0.593 0.304 1.975
N -0.160 0.105 1.336
N -2.508 -1.364 0.507
C 1.191 -1.570 -0.059
H -2.210 -3.756 -0.417
H -3.346 -1.116 -0.005
H -0.446 -3.946 -0.670
N 1.944 -0.567 -0.564
C 2.244 3.555 0.084
C -1.395 -3.687 -1.131
O 0.541 1.914 -0.123
C -0.543 1.170 0.444
C 1.150 2.804 0.801
H -2.242 0.854 -0.908
H 0.391 3.490 1.192
H 2.745 -0.832 -1.109
H 2.726 4.255 0.764
H -0.297 -1.990 1.353
C -1.253 0.452 -0.705
H -0.644 0.571 -1.601

Rotational constants (GHz): 1.086, 0.409, 0.356